# Computed isomers of C6H8FNO3 (isolated molecules, 298.15 K, ±0.009 eV)

isomer: relative enthalpy (eV)
- CC(=O)N[C@@H]1C[C@@H](F)C(=O)O1: 0.000
- CC(=O)N[C@@H]1C[C@H](F)C(=O)O1: 0.011